**Calculated conformers (isolated molecules, atoms numbered as in the SMILES, hydrogens last, from a machine-learned potential, ±0.4 kJ/mol)**

NC(=O)C/N=C\CC(F)(F)F:

{"conformer": "1", "shape": "H12-N1-C2-O3 0°; N1-C2-C4-N5 1°; C2-C4-N5-C6 178°; N5-C6-C7-C8 176°; C6-C7-C8-F9 -60°", "relative_energy_kj_per_mol": 0.0}
{"conformer": "2", "shape": "H12-N1-C2-O3 0°; N1-C2-C4-N5 -1°; C2-C4-N5-C6 180°; N5-C6-C7-C8 -111°; C6-C7-C8-F9 62°", "relative_energy_kj_per_mol": 2.2}
{"conformer": "3", "shape": "H12-N1-C2-O3 179°; N1-C2-C4-N5 2°; C2-C4-N5-C6 -179°; N5-C6-C7-C8 117°; C6-C7-C8-F9 -62°", "relative_energy_kj_per_mol": 2.3}

NC(=O)C/N=C\CC1CC1:

{"conformer": "1", "shape": "H11-N1-C2-O3 -1°; N1-C2-C4-N5 -2°; C2-C4-N5-C6 -176°; N5-C6-C7-C8 -179°; C6-C7-C8-C9 -152°", "relative_energy_kj_per_mol": 0.0}
{"conformer": "2", "shape": "H11-N1-C2-O3 -178°; N1-C2-C4-N5 -5°; C2-C4-N5-C6 -172°; N5-C6-C7-C8 107°; C6-C7-C8-C9 153°", "relative_energy_kj_per_mol": 1.9}
{"conformer": "3", "shape": "H11-N1-C2-O3 179°; N1-C2-C4-N5 1°; C2-C4-N5-C6 -179°; N5-C6-C7-C8 124°; C6-C7-C8-C9 -155°", "relative_energy_kj_per_mol": 2.2}
{"conformer": "4", "shape": "H11-N1-C2-O3 1°; N1-C2-C4-N5 3°; C2-C4-N5-C6 176°; N5-C6-C7-C8 -119°; C6-C7-C8-C9 156°", "relative_energy_kj_per_mol": 2.3}

NC/C=N\CC(F)(F)F:

{"conformer": "1", "shape": "H10-N1-C2-C3 -72°; N1-C2-C3-N4 171°; C3-N4-C5-C6 103°; N4-C5-C6-F7 -62°", "relative_energy_kj_per_mol": 0.0}
{"conformer": "2", "shape": "H10-N1-C2-C3 73°; N1-C2-C3-N4 -125°; C3-N4-C5-C6 94°; N4-C5-C6-F7 -63°", "relative_energy_kj_per_mol": 0.1}
{"conformer": "3", "shape": "H10-N1-C2-C3 -66°; N1-C2-C3-N4 -59°; C3-N4-C5-C6 -155°; N4-C5-C6-F7 61°", "relative_energy_kj_per_mol": 0.3}
{"conformer": "4", "shape": "H10-N1-C2-C3 179°; N1-C2-C3-N4 -68°; C3-N4-C5-C6 178°; N4-C5-C6-F7 60°", "relative_energy_kj_per_mol": 1.2}
{"conformer": "5", "shape": "H10-N1-C2-C3 178°; N1-C2-C3-N4 68°; C3-N4-C5-C6 109°; N4-C5-C6-F7 58°", "relative_energy_kj_per_mol": 2.1}

NC/C=N\CC(N)=O:

{"conformer": "1", "shape": "H9-N1-C2-C3 171°; N1-C2-C3-N4 176°; C3-N4-C5-C6 176°; N4-C5-C6-N7 3°; C5-C6-N7-H16 -180°", "relative_energy_kj_per_mol": 0.0}
{"conformer": "2", "shape": "H9-N1-C2-C3 -60°; N1-C2-C3-N4 -180°; C3-N4-C5-C6 -178°; N4-C5-C6-N7 -3°; C5-C6-N7-H16 2°", "relative_energy_kj_per_mol": 1.4}
{"conformer": "3", "shape": "H9-N1-C2-C3 55°; N1-C2-C3-N4 69°; C3-N4-C5-C6 -104°; N4-C5-C6-N7 -41°; C5-C6-N7-H16 174°", "relative_energy_kj_per_mol": 8.5}

NC/C=N/CC1CC1:

{"conformer": "1", "shape": "H9-N1-C2-C3 -56°; N1-C2-C3-N4 1°; C3-N4-C5-C6 118°; N4-C5-C6-C7 -156°", "relative_energy_kj_per_mol": 0.0}
{"conformer": "2", "shape": "H9-N1-C2-C3 -56°; N1-C2-C3-N4 0°; C3-N4-C5-C6 125°; N4-C5-C6-C7 -36°", "relative_energy_kj_per_mol": 2.0}
{"conformer": "3", "shape": "H9-N1-C2-C3 71°; N1-C2-C3-N4 -126°; C3-N4-C5-C6 116°; N4-C5-C6-C7 -158°", "relative_energy_kj_per_mol": 4.1}
{"conformer": "4", "shape": "H9-N1-C2-C3 171°; N1-C2-C3-N4 121°; C3-N4-C5-C6 113°; N4-C5-C6-C7 80°", "relative_energy_kj_per_mol": 5.8}

NC/C=N/CCN:

{"conformer": "1", "shape": "H8-N1-C2-C3 60°; N1-C2-C3-N4 1°; C3-N4-C5-C6 -119°; N4-C5-C6-N7 64°; C5-C6-N7-H17 176°", "relative_energy_kj_per_mol": 0.0}
{"conformer": "2", "shape": "H8-N1-C2-C3 -150°; N1-C2-C3-N4 15°; C3-N4-C5-C6 120°; N4-C5-C6-N7 -63°; C5-C6-N7-H17 -176°", "relative_energy_kj_per_mol": 1.0}
{"conformer": "3", "shape": "H8-N1-C2-C3 57°; N1-C2-C3-N4 1°; C3-N4-C5-C6 128°; N4-C5-C6-N7 61°; C5-C6-N7-H17 67°", "relative_energy_kj_per_mol": 2.3}
{"conformer": "4", "shape": "H8-N1-C2-C3 54°; N1-C2-C3-N4 -1°; C3-N4-C5-C6 118°; N4-C5-C6-N7 177°; C5-C6-N7-H17 -60°", "relative_energy_kj_per_mol": 5.5}
{"conformer": "5", "shape": "H8-N1-C2-C3 -54°; N1-C2-C3-N4 2°; C3-N4-C5-C6 123°; N4-C5-C6-N7 177°; C5-C6-N7-H17 -70°", "relative_energy_kj_per_mol": 5.8}